**Bond lengths and angles (computed, gas phase, atoms numbered as in the SMILES, hydrogens last)**

**C#CCC/N=C(\CSC)OC**

bond: length (Å)
C1#C2: 1.206
C2-C3: 1.462
C3-C4: 1.531
C4-N5: 1.448
N5=C6: 1.266
C6-C7: 1.505
C7-S8: 1.810
S8-C9: 1.800
C6-O10: 1.351
O10-C11: 1.426

angle: value (degrees)
C1-C2-C3: 178.1
C2-C3-C4: 111.9
C3-C4-N5: 109.8
C4-N5-C6: 119.5
N5-C6-C7: 129.7
N5-C6-O10: 120.5
C7-C6-O10: 109.7
C6-C7-S8: 112.9
C7-S8-C9: 99.7
C6-O10-C11: 115.5

**NC(=O)N1C[C@@H](S)CC1=O**

bond: length (Å)
N1-C2: 1.346
C2=O3: 1.213
C2-N4: 1.413
N4-C5: 1.462
C5-C6: 1.529
C6-S7: 1.803
C6-C8: 1.524
C8-C9: 1.515
C9=O10: 1.215
C9-N4: 1.379

angle: value (degrees)
N1-C2-O3: 125.7
N1-C2-N4: 114.7
O3-C2-N4: 119.6
C2-N4-C5: 119.1
C2-N4-C9: 127.7
C5-N4-C9: 112.8
N4-C5-C6: 102.3
C5-C6-S7: 114.6
C5-C6-C8: 103.5
S7-C6-C8: 116.6
C6-C8-C9: 103.5
C8-C9-O10: 126.4
C8-C9-N4: 107.3
O10-C9-N4: 126.3

**NC(=O)C/N=C/CBr**

bond: length (Å)
N1-C2: 1.350
C2=O3: 1.215
C2-C4: 1.522
C4-N5: 1.451
N5=C6: 1.268
C6-C7: 1.487
C7-Br8: 1.948

angle: value (degrees)
N1-C2-O3: 124.2
N1-C2-C4: 115.2
O3-C2-C4: 120.6
C2-C4-N5: 112.8
C4-N5-C6: 117.1
N5-C6-C7: 120.5
C6-C7-Br8: 108.8